# Calculated vibrations (isolated molecules, harmonic)

## CN(c1ccncn1)c1cccc2ccc3ccc(N)cc3c12, C19H16N4

Frequencies (harmonic, cm-1): 14, 39, 50, 87, 97, 102, 133, 148, 189, 200, 219, 263, 291, 300, 309, 339, 352, 389, 417, 423, 434, 464, 466, 519, 526, 534, 540, 567, 605, 629, 649, 664, 680, 700, 715, 737, 759, 773, 787, 800, 814, 835, 840, 850, 890, 892, 916, 925, 964, 979, 983, 990, 992, 1010, 1019, 1044, 1092, 1106, 1121, 1134, 1152, 1157, 1168, 1170, 1195, 1206, 1219, 1242, 1254, 1260, 1280, 1312, 1337, 1346, 1372, 1380, 1405, 1432, 1434, 1454, 1462, 1475, 1490, 1490, 1512, 1542, 1546, 1575, 1590, 1616, 1639, 1643, 1659, 1666, 1675, 3025, 3107, 3155, 3171, 3173, 3174, 3179, 3179, 3188, 3188, 3193, 3207, 3220, 3282, 3558, 3662
Zero-point energy: 196.3 kcal/mol
Entropy at 298.15 K (vibrations below 60 cm^-1 counted as 60): 569.4 J/(mol K)
Rotational constants (GHz): 0.342, 0.275, 0.187

## CC(=O)[C@@H]1CO[C@@H]2[C@@H]1CCCC[C@@H]2C, C12H20O2

Frequencies (harmonic, cm-1): 53, 69, 91, 114, 121, 159, 188, 231, 269, 278, 289, 306, 346, 376, 403, 422, 455, 494, 511, 555, 607, 696, 725, 768, 797, 826, 849, 865, 924, 946, 951, 967, 986, 1003, 1011, 1021, 1046, 1060, 1066, 1102, 1109, 1116, 1130, 1159, 1202, 1209, 1224, 1228, 1252, 1264, 1282, 1295, 1316, 1328, 1339, 1362, 1368, 1373, 1378, 1390, 1396, 1398, 1400, 1405, 1413, 1424, 1463, 1482, 1488, 1493, 1498, 1502, 1505, 1512, 1530, 1755, 3006, 3009, 3014, 3018, 3020, 3027, 3030, 3031, 3037, 3054, 3067, 3070, 3074, 3079, 3094, 3096, 3098, 3126, 3132, 3165
Zero-point energy: 191.8 kcal/mol
Entropy at 298.15 K (vibrations below 60 cm^-1 counted as 60): 481.9 J/(mol K)
Rotational constants (GHz): 1.051, 0.575, 0.436